## Bond lengths and angles of C#Cc1ccccc1Oc1cc(O)c(NC)c(S)c1C(C)(C)C (computed, isolated molecules, atoms numbered as in the SMILES, hydrogens last)

| bond | length (Å) |
| --- | --- |
| C1#C2 | 1.207 |
| C2-C3 | 1.428 |
| C3:C4 | 1.397 |
| C4:C5 | 1.388 |
| C5:C6 | 1.390 |
| C6:C7 | 1.391 |
| C7:C8 | 1.391 |
| C8-O9 | 1.362 |
| O9-C10 | 1.386 |
| C10:C11 | 1.389 |
| C11:C12 | 1.376 |
| C12-O13 | 1.352 |
| C12:C14 | 1.396 |
| C14-N15 | 1.422 |
| N15-C16 | 1.466 |
| C14:C17 | 1.402 |
| C17-S18 | 1.790 |
| C17:C19 | 1.424 |
| C19-C20 | 1.546 |
| C20-C21 | 1.539 |
| C20-C22 | 1.537 |
| C20-C23 | 1.537 |
| C8:C3 | 1.404 |
| C19:C10 | 1.404 |

| angle | value (degrees) |
| --- | --- |
| C1-C2-C3 | 179.2 |
| C2-C3-C4 | 120.8 |
| C2-C3-C8 | 120.3 |
| C4-C3-C8 | 118.9 |
| C3-C4-C5 | 120.9 |
| C4-C5-C6 | 119.5 |
| C5-C6-C7 | 120.7 |
| C6-C7-C8 | 119.6 |
| C7-C8-O9 | 123.8 |
| C7-C8-C3 | 120.4 |
| O9-C8-C3 | 115.7 |
| C8-O9-C10 | 117.3 |
| O9-C10-C11 | 113.8 |
| O9-C10-C19 | 121.7 |